Conformers (computed, gas phase, atoms numbered as in the SMILES, hydrogens last, ±0.4 kJ/mol)

CC(=O)N/C=C\[C@@H]1C[C@@H]1c1ccncc1

{"conformer": "1", "shape": "C1-C2-N4-C5 170°; C2-N4-C5-C6 -171°; C5-C6-C7-C8 131°; C8-C9-C10-C11 -25°", "delta_e_kj_per_mol": 0.0}
{"conformer": "2", "shape": "C1-C2-N4-C5 177°; C2-N4-C5-C6 179°; C5-C6-C7-C8 -55°; C8-C9-C10-C11 -22°", "delta_e_kj_per_mol": 5.0}
{"conformer": "3", "shape": "C1-C2-N4-C5 -179°; C2-N4-C5-C6 177°; C5-C6-C7-C8 171°; C8-C9-C10-C11 36°", "delta_e_kj_per_mol": 9.9}
{"conformer": "4", "shape": "C1-C2-N4-C5 177°; C2-N4-C5-C6 178°; C5-C6-C7-C8 171°; C8-C9-C10-C11 -144°", "delta_e_kj_per_mol": 9.9}
{"conformer": "5", "shape": "C1-C2-N4-C5 1°; C2-N4-C5-C6 178°; C5-C6-C7-C8 -59°; C8-C9-C10-C11 162°", "delta_e_kj_per_mol": 10.0}

CC(=O)N/C=C\[C@@H]1C[C@H]1c1ccncc1

{"conformer": "1", "shape": "C1-C2-N4-C5 -177°; C2-N4-C5-C6 -179°; C5-C6-C7-C8 133°; C8-C9-C10-C11 30°", "delta_e_kj_per_mol": 0.0}
{"conformer": "2", "shape": "C1-C2-N4-C5 178°; C2-N4-C5-C6 -177°; C5-C6-C7-C8 129°; C8-C9-C10-C11 27°", "delta_e_kj_per_mol": 0.2}
{"conformer": "3", "shape": "C1-C2-N4-C5 180°; C2-N4-C5-C6 179°; C5-C6-C7-C8 -56°; C8-C9-C10-C11 -146°", "delta_e_kj_per_mol": 5.7}